## Bond dissociation enthalpy by substituent, computed (isolated molecules, 298.15 K, ±1.9 kJ/mol)

{"substituent": "aminomethyl", "molecule": "COCCC(CN)CO", "product": "COCCC(CN)C[O] + [H]", "bond_dissociation_enthalpy_kj_per_mol": 441.3}
{"substituent": "isopropenyl", "molecule": "C=C(C)C(CO)CCOC", "product": "C=C(C)C(C[O])CCOC + [H]", "bond_dissociation_enthalpy_kj_per_mol": 443.5}
{"substituent": "hydroxy", "molecule": "COCCC(O)CO", "product": "COCCC(O)C[O] + [H]", "bond_dissociation_enthalpy_kj_per_mol": 443.8}
{"substituent": "H", "molecule": "COCCCCO", "product": "COCCCC[O] + [H]", "bond_dissociation_enthalpy_kj_per_mol": 444.6}
{"substituent": "carboxy", "molecule": "COCCC(CO)C(=O)O", "product": "COCCC(C[O])C(=O)O + [H]", "bond_dissociation_enthalpy_kj_per_mol": 444.7}
{"substituent": "methylsulfonyl", "molecule": "COCCC(CO)S(C)(=O)=O", "product": "COCCC(C[O])S(C)(=O)=O + [H]", "bond_dissociation_enthalpy_kj_per_mol": 450.5}